Calculated bonds broken and formed (gas phase, 298.15 K, bond dissociation enthalpies in kcal/mol, machine-learned potential, ±0.5 kcal/mol)

Cc1csc(C(=O)O)n1 + Cl -> O=C(O)c1nc(Cl)cs1 + C: ΔH 9.6 kcal/mol
  broken: C-C in Cc1csc(C(=O)O)n1 108.3, Cl-H in Cl 103.0
  formed: C-Cl in O=C(O)c1nc(Cl)cs1 97.0, C-H in C 104.7

Cc1csc(C(F)(F)F)n1 + C -> CCc1csc(C(F)(F)F)n1 + [H][H]: ΔH 11.9 kcal/mol
  broken: C-H in Cc1csc(C(F)(F)F)n1 90.9, C-H in C 104.7
  formed: C-C in CCc1csc(C(F)(F)F)n1 79.6, H-H in [H][H] 104.1